Calculated positions (pm), relaxed positions (pm), forces (nN, ±0.014) and work on the way back, half of force times distance (zJ), distorted molecules. Atoms in the order of the SMILES, hydrogens last

## CN(/C=C/c1ccc(N)cc1)CS(C)(=O)=O

C1: at (-229.2, 205.4, 128.5); relaxed (-231.0, 196.6, 126.7); force (-4.143, -11.121, 2.431); work (50)
N2: at (-133.8, 102.3, 186.8); relaxed (-135.2, 101.7, 179.6); force (2.718, 3.926, -5.286); work (16)
C3: at (-26.4, 62.0, 98.6); relaxed (-32.4, 58.2, 97.7); force (-3.502, -0.455, 3.683); work (10)
C4: at (-12.9, 94.5, -29.2); relaxed (-10.4, 96.4, -29.4); force (3.555, -1.749, 0.082); work (3)
C5: at (101.2, 55.3, -111.5); relaxed (105.9, 54.6, -108.0); force (3.499, -1.550, -0.801); work (7)
C6: at (98.5, 65.1, -257.9); relaxed (100.6, 59.5, -247.6); force (12.432, -5.527, 10.979); work (85)
C7: at (213.6, 18.1, -323.4); relaxed (207.1, 18.1, -326.3); force (-3.127, 0.992, -4.531); work (17)
C8: at (331.4, -33.1, -267.9); relaxed (324.1, -30.0, -267.5); force (-6.004, 3.058, 2.338); work (27)
N9: at (430.4, -74.8, -343.5); relaxed (429.4, -77.9, -345.9); force (0.808, -1.608, -4.543); work (8)
C10: at (333.0, -33.2, -129.6); relaxed (331.4, -34.1, -128.1); force (2.001, -2.213, 3.182); work (2)
C11: at (223.7, 1.9, -49.2); relaxed (224.8, 8.3, -50.2); force (-2.117, 1.933, -3.114); work (7)
C12: at (-170.9, 21.9, 289.6); relaxed (-176.1, 16.0, 285.8); force (-3.574, -3.072, 2.383); work (14)
S13: at (-293.2, -114.5, 243.5); relaxed (-295.8, -112.5, 242.1); force (0.907, 11.351, -16.111); work (21)
C14: at (-209.2, -213.2, 118.1); relaxed (-212.3, -212.4, 122.8); force (-5.406, 0.633, -1.288); work (6)
O15: at (-408.6, -52.7, 175.4); relaxed (-406.3, -48.8, 176.4); force (2.623, -1.052, 1.303); work (2)
O16: at (-313.1, -185.5, 352.7); relaxed (-317.5, -190.9, 360.3); force (-2.677, -10.046, 14.812); work (89)
H17: at (-300.1, 222.9, 207.6); relaxed (-298.4, 226.6, 206.5); force (-0.361, 0.854, 0.261); work (1)
H18: at (-177.3, 283.1, 100.3); relaxed (-177.2, 284.1, 90.4); force (3.990, 6.476, -2.536); work (16)
H19: at (-288.7, 151.8, 47.0); relaxed (-291.1, 154.8, 45.7); force (1.292, 1.745, 1.170); work (0)
H20: at (35.0, -10.7, 148.7); relaxed (35.2, -11.0, 146.3); force (0.783, -0.070, -0.135); work (0)
H21: at (-78.2, 153.9, -79.2); relaxed (-82.3, 160.0, -79.5); force (-3.474, 2.756, -1.669); work (16)
H22: at (17.3, 94.9, -294.9); relaxed (10.6, 96.0, -295.6); force (-9.730, 3.805, -5.833); work (37)
H23: at (199.4, 20.1, -436.1); relaxed (199.3, 22.4, -434.2); force (1.144, -0.188, 2.020); work (2)
H24: at (516.9, -75.4, -302.2); relaxed (519.2, -74.0, -300.6); force (3.655, -0.222, 1.418); work (5)
H25: at (430.7, -45.1, -439.9); relaxed (433.7, -37.4, -437.9); force (0.009, -0.107, 0.391); work (0)
H26: at (425.1, -79.4, -81.0); relaxed (422.1, -69.3, -80.5); force (-1.952, 1.325, -0.708); work (9)
H27: at (233.9, 1.3, 59.0); relaxed (235.6, 7.6, 57.5); force (-0.057, -0.148, -0.380); work (0)
H28: at (-233.7, 70.9, 368.8); relaxed (-228.0, 71.4, 364.1); force (1.126, -0.172, -1.026); work (6)
H29: at (-93.0, -37.6, 338.8); relaxed (-90.5, -35.4, 329.5); force (0.412, 0.722, -0.360); work (3)
H30: at (-187.7, -147.8, 32.4); relaxed (-186.6, -151.8, 36.3); force (-0.114, -0.786, 0.437); work (2)
H31: at (-288.6, -294.0, 95.3); relaxed (-283.6, -290.0, 95.6); force (2.157, 2.061, 0.195); work (10)
H32: at (-126.0, -255.5, 161.5); relaxed (-124.0, -256.7, 168.0); force (3.128, -1.556, 1.236); work (8)

Sum of the work: 478 zJ. Energy above the relaxed shape: 450 zJ

## O=C(CCC(=O)OC(F)(F)F)OC(F)(F)F

O1: at (66.1, -134.2, -87.9); relaxed (68.5, -130.4, -88.9); force (3.510, 1.760, -4.112); work (10)
C2: at (3.7, -150.1, 8.2); relaxed (0.5, -151.9, 6.4); force (-3.350, -3.254, 1.482); work (7)
C3: at (1.7, -73.3, 132.1); relaxed (-2.2, -73.5, 134.4); force (-1.609, -0.513, 3.900); work (8)
C4: at (78.0, 55.3, 119.6); relaxed (76.5, 55.1, 120.9); force (1.499, 0.162, 0.529); work (-1)
C5: at (7.7, 151.3, 26.1); relaxed (9.0, 149.6, 25.8); force (2.995, -1.115, 0.650); work (3)
O6: at (-99.1, 137.0, -20.9); relaxed (-100.4, 138.6, -20.0); force (-2.067, 0.197, -0.642); work (1)
O7: at (94.3, 254.7, -2.5); relaxed (92.9, 256.2, 0.0); force (-0.585, 0.245, 0.281); work (1)
C8: at (46.5, 356.0, -81.0); relaxed (46.7, 356.2, -81.8); force (0.286, 0.276, -0.241); work (0)
F9: at (-60.0, 415.1, -27.1); relaxed (-60.9, 414.7, -32.0); force (0.335, -0.538, -0.611); work (1)
F10: at (143.4, 445.2, -88.1); relaxed (143.4, 445.7, -89.8); force (-0.035, 0.142, -0.182); work (0)
F11: at (19.3, 312.8, -203.6); relaxed (19.3, 312.2, -203.2); force (-0.305, 0.486, 0.670); work (0)
O12: at (-84.2, -259.1, 15.9); relaxed (-87.8, -257.7, 15.9); force (-0.068, 0.898, 1.637); work (1)
C13: at (-92.0, -343.4, -90.4); relaxed (-96.8, -343.8, -90.6); force (-5.823, 0.008, 2.119); work (14)
F14: at (-142.8, -284.3, -195.7); relaxed (-137.9, -282.7, -200.2); force (0.765, 0.757, -1.367); work (6)
F15: at (-184.9, -436.8, -56.4); relaxed (-185.7, -435.6, -57.2); force (0.723, 0.482, 0.305); work (0)
F16: at (15.5, -404.3, -113.2); relaxed (18.5, -403.6, -115.4); force (4.229, -1.684, -1.630); work (8)
H17: at (44.4, -139.6, 215.0); relaxed (40.1, -136.7, 212.6); force (-0.800, 1.420, -1.774); work (6)
H18: at (-105.7, -54.6, 161.7); relaxed (-106.1, -54.5, 161.0); force (1.771, -0.402, -0.580); work (0)
H19: at (85.5, 103.2, 219.0); relaxed (84.8, 105.7, 217.0); force (0.142, -0.218, -0.829); work (1)
H20: at (182.3, 32.9, 83.7); relaxed (177.7, 36.8, 85.2); force (-1.611, 0.893, 0.397); work (6)

Sum of the work: 70 zJ. Energy above the relaxed shape: 70 zJ